**Bond dissociation enthalpies (calculated, isolated molecules, 298.15 K, machine-learned potential, ±2 kJ/mol)**

ONc1cnoc1

bond  radicals formed                        bond dissociation enthalpy (kJ/mol)
N-O   hydroxyl radical ([OH]) + [NH]c1cnoc1  200.6
N-H   O[N]c1cnoc1 + hydrogen atom ([H])      305.1
O-H   [O]Nc1cnoc1 + hydrogen atom ([H])      309.0
C-N   [NH]O + [c]1cnoc1                      367.2
C-H   ONc1[c]noc1 + hydrogen atom ([H])      491.6
C-H   ONc1[c]onc1 + hydrogen atom ([H])      498.3

C#Cc1ccc(-c2ccc([N+](=O)[O-])cc2)o1

bond  radicals formed                                              bond dissociation enthalpy (kJ/mol)
C-N   C#Cc1ccc(-c2cc[c]cc2)o1 + O=[N+][O-]                         309.5
C-H   C#Cc1ccc(-c2[c]cc([N+](=O)[O-])cc2)o1 + hydrogen atom ([H])  475.0
C-H   C#Cc1ccc(-c2c[c]c([N+](=O)[O-])cc2)o1 + hydrogen atom ([H])  484.0
C-H   C#Cc1c[c]c(-c2ccc([N+](=O)[O-])cc2)o1 + hydrogen atom ([H])  501.4
C-H   C#Cc1[c]cc(-c2ccc([N+](=O)[O-])cc2)o1 + hydrogen atom ([H])  505.6
C-H   [C]#Cc1ccc(-c2ccc([N+](=O)[O-])cc2)o1 + hydrogen atom ([H])  519.9
C-C   C#Cc1cc[c]o1 + O=[N+]([O-])c1cc[c]cc1                        538.3
C-C   [C]#C + O=[N+]([O-])c1ccc(-c2cc[c]o2)cc1                     615.1